## Calculated conformers of C#C[C@@H](CO)Cc1ccc(C(F)(F)F)cc1 (gas phase, atoms numbered as in the SMILES, hydrogens last, machine-learned potential, ±0.4 kJ/mol)

conformer: shape | ΔE (kJ/mol)
- 1: C2-C3-C4-O5 64°; C3-C4-O5-H21 -61°; C2-C3-C6-C7 175°; C3-C6-C7-C8 95°; C9-C10-C11-F12 29° | 0.0
- 2: C2-C3-C4-O5 60°; C3-C4-O5-H21 -61°; C2-C3-C6-C7 61°; C3-C6-C7-C8 84°; C9-C10-C11-F12 -149° | 2.9
- 3: C2-C3-C4-O5 -59°; C3-C4-O5-H21 58°; C2-C3-C6-C7 63°; C3-C6-C7-C8 81°; C9-C10-C11-F12 85° | 3.3
- 4: C2-C3-C4-O5 -177°; C3-C4-O5-H21 176°; C2-C3-C6-C7 -65°; C3-C6-C7-C8 85°; C9-C10-C11-F12 139° | 3.6
- 5: C2-C3-C4-O5 180°; C3-C4-O5-H21 76°; C2-C3-C6-C7 -64°; C3-C6-C7-C8 88°; C9-C10-C11-F12 -33° | 4.6